## Geometry (computed, isolated molecules, Å, at the energy minimum)

24
C7H13N3S
H 3.335 1.367 -0.669
C -1.451 0.029 1.207
C -1.861 -2.052 -0.074
H 0.561 1.287 0.135
H -0.767 0.966 -1.360
H 0.519 -2.207 0.060
H -1.262 -0.555 2.106
H -2.921 -1.816 -0.126
H -2.515 0.256 1.156
C 1.520 -0.524 0.064
N 1.928 4.152 -0.122
H -2.369 0.245 -1.391
N 0.359 -1.214 0.050
H -1.598 -2.647 -0.948
H -1.686 -2.647 0.823
C -1.305 0.021 -1.317
S 2.990 -1.316 0.103
C 2.257 3.049 -0.019
N 1.446 0.827 0.036
H 3.157 1.496 1.071
C 2.639 1.641 0.122
H -1.013 -0.569 -2.185
C -1.040 -0.766 -0.033
H -0.925 0.977 1.310

Structure: CC(C)(C)NC(=S)NCC#N

24
C6H14N2OS
H 1.968 -1.448 0.618
C 0.378 -0.575 2.627
H -0.588 -0.349 3.079
H -0.006 0.908 -3.520
H -0.586 -0.777 -3.478
N -0.642 -0.718 0.485
C 0.222 1.481 1.256
H 0.335 1.972 0.290
C 1.810 -0.370 0.605
H -0.775 1.703 1.634
H 2.593 0.103 1.197
H 0.957 1.930 1.924
H -1.145 -1.421 1.002
H 0.526 -1.655 2.632
H -2.585 0.027 -2.943
O -1.988 0.717 -3.264
S -2.054 -1.887 -1.396
H 0.056 0.952 -1.232
N -0.338 0.128 -1.650
C 0.445 -0.032 1.202
H 1.157 -0.120 3.236
H 1.907 -0.028 -0.423
C -0.700 0.217 -3.051
C -0.947 -0.760 -0.830

Structure: CC(C)(C)NC(=S)NCO

21
C5H12N2S2
H 0.664 -2.202 -0.694
N 0.086 2.273 -1.800
C -1.444 -1.084 0.611
H -2.133 -0.272 0.826
C 0.929 -1.747 0.261
H 0.851 -2.508 1.034
S 1.227 1.757 -2.917
C -0.372 1.575 -0.694
C -0.003 -0.585 0.586
N 0.197 0.381 -0.510
H 0.277 -0.718 2.711
H -1.545 -1.848 1.382
H -0.233 0.885 2.159
H 0.915 0.144 -1.180
S -1.546 2.308 0.231
C 0.393 0.028 1.925
H 1.435 0.347 1.902
H -0.388 3.148 -1.949
H -1.708 -1.525 -0.351
H 0.431 1.057 -3.750
H 1.967 -1.413 0.217

Structure: CC(C)(C)NC(=S)NS

31
C12H15N3S
N 2.001 -3.153 -5.269
C 0.875 -0.840 -2.889
H -1.385 -0.634 3.205
C -2.104 2.199 1.342
C 2.934 -1.857 -2.144
H -0.384 -0.323 0.319
H -2.399 -1.221 0.999
H -1.402 2.883 1.810
C 1.822 -0.220 -0.757
C 0.828 -0.079 -1.731
C 2.876 -1.113 -0.980
H -3.674 -0.033 1.267
H 3.645 -1.221 -0.228
C 0.808 1.029 1.183
H -2.658 0.563 3.481
N -0.388 0.471 0.939
H -2.710 0.043 -0.209
N 1.847 0.548 0.412
C -1.665 0.410 3.059
C -2.675 -0.174 0.860
H -0.956 1.041 3.588
S 1.161 2.188 2.325
H -2.150 2.416 0.274
H 2.745 0.843 0.758
H 0.041 0.648 -1.601
C -1.693 0.749 1.572
H 3.749 -2.545 -2.310
C 1.925 -1.734 -3.102
H 0.109 -0.727 -3.642
C 1.969 -2.518 -4.301
H -3.093 2.362 1.769

Structure: CC(C)(C)NC(=S)Nc1ccc(C#N)cc1

30
C11H15FN2S
C -3.279 1.161 -2.209
H 2.049 1.538 -0.644
C 2.079 -0.247 0.587
H 3.770 -1.567 0.480
H 0.191 0.096 -0.279
C -2.975 -0.791 -0.874
C -3.565 -0.170 -1.968
H 2.403 -2.230 1.393
C -1.885 1.275 -0.276
F -3.830 1.761 -3.274
H -4.223 -0.708 -2.635
H -2.267 2.940 -1.598
N -1.578 -0.713 1.109
C -2.446 1.897 -1.385
C 2.559 0.506 1.823
H 3.556 0.621 -0.715
H 2.280 -0.020 2.732
C 2.473 0.533 -0.663
S 0.146 -1.693 2.813
H -3.163 -1.836 -0.676
N 0.606 -0.303 0.547
C 2.684 -1.646 0.521
H 2.340 -2.164 -0.375
C -2.133 -0.075 -0.023
H -1.266 1.840 0.407
C -0.249 -0.858 1.422
H -2.177 -1.273 1.691
H 2.126 1.506 1.847
H 2.130 0.022 -1.565
H 3.644 0.600 1.787

Structure: CC(C)(C)NC(=S)Nc1ccc(F)cc1